Computed conformers of CC[C@H]1N[C@H]1c1ccco1 (isolated molecules, atoms numbered as in the SMILES, hydrogens last, machine-learned potential, ±0.4 kJ/mol)

conformer: shape, ΔE (kJ/mol)
- 1: C1-C2-C3-N4 -154°; N4-C5-C6-C7 -7°, 0.00
- 2: C1-C2-C3-N4 77°; N4-C5-C6-C7 -8°, 1.07
- 3: C1-C2-C3-N4 -158°; N4-C5-C6-C7 -163°, 5.15
- 4: C1-C2-C3-N4 77°; N4-C5-C6-C7 -167°, 6.78